## Computed electron affinities of radicals (isolated molecules, 298.15 K, machine-learned potential, ±0.5 kcal/mol)

radical: anion, electron affinity (kcal/mol)
- [O]C(=O)C1CCN(C(F)(F)F)CC1: O=C([O-])C1CCN(C(F)(F)F)CC1, 86.8
- O=C(O)[C]1CCN(C(F)(F)F)CC1: O=C(O)[C-]1CCN(C(F)(F)F)CC1, 45.1
- [O]C(=O)C1CCN(CO)CC1: O=C([O-])C1CCN(CO)CC1, 82.3
- O=C(O)[C]1CCN(CO)CC1: O=C(O)[C-]1CCN(CO)CC1, 40.3
- [O]CN1CCC(C(=O)O)CC1: O=C(O)C1CCN(C[O-])CC1, 51.9
- [O]C(=O)C1CCN(F)CC1: O=C([O-])C1CCN(F)CC1, 86.1
- O=C(O)[C]1CCN(F)CC1: O=C(O)[C-]1CCN(F)CC1, 44.7